Acidities (computed, gas phase, 298.15 K, machine-learned potential, ±2 kJ/mol)

N#CC(N)C(=O)NCF:

ion formed,atom,deprotonation enthalpy (kJ/mol)
N#CC(N)C(=O)[N-]CF,N,1412
N#C[C-](N)C(=O)NCF,C,1415
N#CC([NH-])C(=O)NCF,N,1496

N#CCCNC(=O)CN:

ion formed,atom,deprotonation enthalpy (kJ/mol)
N#CCC[N-]C(=O)CN,N,1461
N#C[CH-]CNC(=O)CN,C,1523
N#CCCNC(=O)[CH-]N,C,1546

N#CCNC(=O)C(N)N:

ion formed,atom,deprotonation enthalpy (kJ/mol)
N#CC[N-]C(=O)C(N)N,N,1427
N#C[CH-]NC(=O)C(N)N,C,1520
N#CCNC(=O)[C-](N)N,C,1533

N#CCNC(=O)C(N)S:

ion formed,atom,deprotonation enthalpy (kJ/mol)
N#CCNC(=O)C(N)[S-],S,1390
N#CC[N-]C(=O)C(N)S,N,1419
N#CCNC(=O)[C-](N)S,C,1483
N#C[CH-]NC(=O)C(N)S,C,1502

NC(Br)C(=O)NCF:

ion formed,atom,deprotonation enthalpy (kJ/mol)
NC(Br)C(=O)[N-]CF,N,1422
N[C-](Br)C(=O)NCF,C,1507

NC(Br)C(=O)NCO:

ion formed,atom,deprotonation enthalpy (kJ/mol)
NC(Br)C(=O)[N-]CO,N,1427
NC(Br)C(=O)NC[O-],O,1493

NC(C=O)C(=O)NCS:

ion formed,atom,deprotonation enthalpy (kJ/mol)
N[C-](C=O)C(=O)NCS,C,1401
NC(C=O)C(=O)NC[S-],S,1432
NC(C=O)C(=O)[N-]CS,N,1447

NC(CO)C(=O)NCF:

ion formed,atom,deprotonation enthalpy (kJ/mol)
NC(CO)C(=O)[N-]CF,N,1440
N[C-](CO)C(=O)NCF,C,1515

NC(Cl)C(=O)NCO:

ion formed,atom,deprotonation enthalpy (kJ/mol)
NC(Cl)C(=O)[N-]CO,N,1434
NC(Cl)C(=O)NC[O-],O,1501
N[C-](Cl)C(=O)NCO,C,1518

NC(Cl)C(=O)NCS:

ion formed,atom,deprotonation enthalpy (kJ/mol)
NC(Cl)C(=O)NC[S-],S,1418
NC(Cl)C(=O)[N-]CS,N,1424
N[C-](Cl)C(=O)NCS,C,1514

NC(F)C(=O)NCC=O:

ion formed,atom,deprotonation enthalpy (kJ/mol)
NC(F)C(=O)[N-]CC=O,N,1438
NC(F)C(=O)N[CH-]C=O,C,1452
N[C-](F)C(=O)NCC=O,C,1554

NC(F)C(=O)NCCO:

ion formed,atom,deprotonation enthalpy (kJ/mol)
NC(F)C(=O)[N-]CCO,N,1437
NC(F)C(=O)NCC[O-],O,1495
N[C-](F)C(=O)NCCO,C,1537